**Calculated conformers (isolated molecules, atoms numbered as in the SMILES, hydrogens last, from a machine-learned potential, ±0.1 kcal/mol)**

FC(F)(F)/C=C\c1cccc(Cl)c1:

conformer	shape	relative energy (kcal/mol)
1	F1-C2-C5-C6 -36°; C5-C6-C7-C8 -36°	0.00
2	F1-C2-C5-C6 37°; C5-C6-C7-C8 -145°	0.12

19
FC(F)(F)/C=C\c1cccc(Cl)c1 conformer 1, 0.00 kcal/mol
F -1.0329 1.9878 -1.2077
C -1.8745 2.0977 -0.1783
F -2.9412 1.3280 -0.4591
F -2.3109 3.3627 -0.1582
C -1.2560 1.7562 1.1393
C -0.3470 0.8078 1.3882
C 0.2504 -0.1871 0.4848
C -0.4585 -0.8140 -0.5421
C 0.1664 -1.7578 -1.3459
C 1.4999 -2.0940 -1.1443
C 2.1936 -1.4806 -0.1102
Cl 3.8500 -1.8956 0.1695
C 1.5823 -0.5453 0.7096
H -1.5948 2.3919 1.9441
H 0.0239 0.7720 2.4061
H -1.4990 -0.5784 -0.7040
H -0.3898 -2.2399 -2.1367
H 1.9938 -2.8250 -1.7662
H 2.1444 -0.0867 1.5110

19
FC(F)(F)/C=C\c1cccc(Cl)c1 conformer 2, 0.12 kcal/mol
F -0.0139 -2.3090 0.9683
C 1.0270 -1.9316 1.7129
F 1.6680 -3.0445 2.0899
F 0.5299 -1.3760 2.8318
C 1.9734 -1.0219 0.9960
C 1.6636 -0.0633 0.1168
C 0.3466 0.4029 -0.3438
C 0.2172 0.8057 -1.6759
C -1.0035 1.2512 -2.1641
C -2.1083 1.3299 -1.3250
C -1.9651 0.9570 0.0053
Cl -3.3272 1.0714 1.0663
C -0.7572 0.4963 0.5063
H 3.0100 -1.2171 1.2278
H 2.5058 0.4394 -0.3449
H 1.0759 0.7547 -2.3316
H -1.0974 1.5442 -3.1998
H -3.0633 1.6812 -1.6854
H -0.6816 0.2298 1.5491

O=S(=O)(N/C=C/c1cnsc1Cl)c1cccnc1:

conformer	shape	relative energy (kcal/mol)
1	O1-S2-N4-C5 -44°; S2-N4-C5-C6 -146°; C5-C6-C7-C8 8°; O1-S2-C13-C14 25°	0.00
2	O1-S2-N4-C5 -176°; S2-N4-C5-C6 -148°; C5-C6-C7-C8 4°; O1-S2-C13-C14 -18°	0.12
3	O1-S2-N4-C5 43°; S2-N4-C5-C6 150°; C5-C6-C7-C8 -2°; O1-S2-C13-C14 157°	0.14
4	O1-S2-N4-C5 177°; S2-N4-C5-C6 151°; C5-C6-C7-C8 -160°; O1-S2-C13-C14 -162°	0.69
5	O1-S2-N4-C5 -173°; S2-N4-C5-C6 -28°; C5-C6-C7-C8 -4°; O1-S2-C13-C14 -151°	1.19

CP(C)c1nccc(C#C/C=N\O)n1:

conformer	shape	relative energy (kcal/mol)
1	C1-P2-C4-N5 -42°; C11-N12-O13-H24 180°	0.00
2	C1-P2-C4-N5 141°; C11-N12-O13-H24 -180°	0.01

CC(=O)N[C@H]1O[C@@H]1c1cccs1:

conformer	shape	relative energy (kcal/mol)
1	C1-C2-N4-C5 -176°; C2-N4-C5-O6 120°; O6-C7-C8-C9 158°	0.00
2	C1-C2-N4-C5 -177°; C2-N4-C5-O6 120°; O6-C7-C8-C9 -17°	0.29
3	C1-C2-N4-C5 13°; C2-N4-C5-O6 92°; O6-C7-C8-C9 159°	0.69
4	C1-C2-N4-C5 11°; C2-N4-C5-O6 91°; O6-C7-C8-C9 -11°	1.20
5	C1-C2-N4-C5 -176°; C2-N4-C5-O6 -153°; O6-C7-C8-C9 -147°	2.38

CC(=O)NN1CCC(C)CC1:

conformer	shape	relative energy (kcal/mol)
1	C1-C2-N4-N5 -1°; C2-N4-N5-C6 -118°; N4 on N5 equatorial; C9 on C8 equatorial	0.00
2	C1-C2-N4-N5 179°; C2-N4-N5-C6 64°; N4 on N5 equatorial; C9 on C8 equatorial	0.61
3	C1-C2-N4-N5 175°; C2-N4-N5-C6 -86°; N4 on N5 equatorial; C9 on C8 equatorial	2.45
4	C1-C2-N4-N5 -177°; C2-N4-N5-C6 95°; N4 on N5 axial; C9 on C8 equatorial	5.17
5	C1-C2-N4-N5 -180°; C2-N4-N5-C6 -69°; N4 on N5 axial; C9 on C8 equatorial	5.44

CC(C)c1c(C=O)cc(NN)c2c1CC[C@H](P(C)C)C2:

conformer	shape	relative energy (kcal/mol)
1	C1-C2-C4-C5 -74°; C4-C5-C6-O7 -174°; C8-C9-N10-N11 18°; C9-N10-N11-H31 -81°; C15-C16-P17-C18 -38°	0.00
2	C1-C2-C4-C5 -78°; C4-C5-C6-O7 13°; C8-C9-N10-N11 20°; C9-N10-N11-H31 -82°; C15-C16-P17-C18 63°	0.89
3	C1-C2-C4-C5 -80°; C4-C5-C6-O7 13°; C8-C9-N10-N11 -19°; C9-N10-N11-H31 -93°; C15-C16-P17-C18 62°	1.80
4	C1-C2-C4-C5 -70°; C4-C5-C6-O7 -177°; C8-C9-N10-N11 116°; C9-N10-N11-H31 93°; C15-C16-P17-C18 62°	2.64
5	C1-C2-C4-C5 115°; C4-C5-C6-O7 -172°; C8-C9-N10-N11 -21°; C9-N10-N11-H31 -34°; C15-C16-P17-C18 51°	3.58